Relaxed molecules, calculated positions (Å). Atoms in the order of the SMILES, hydrogens last

## Cc1ccc(/C=C(\CCO)C2CC2)cc1

C1: at (1.513, -0.860, -4.821)
C2: at (1.069, -0.371, -3.471)
C3: at (-0.263, -0.056, -3.217)
C4: at (-0.664, 0.407, -1.968)
C5: at (0.254, 0.550, -0.927)
C6: at (-0.193, 1.061, 0.387)
C7: at (0.007, 0.491, 1.587)
C8: at (0.671, -0.850, 1.774)
C9: at (-0.346, -1.915, 2.171)
O10: at (-1.321, -2.115, 1.161)
C11: at (-0.494, 1.109, 2.847)
C12: at (-1.492, 2.227, 2.881)
C13: at (-1.907, 0.853, 3.319)
C14: at (1.593, 0.249, -1.187)
C15: at (1.991, -0.205, -2.437)
H16: at (2.152, -0.126, -5.311)
H17: at (2.084, -1.784, -4.732)
H18: at (0.660, -1.050, -5.468)
H19: at (-0.997, -0.172, -4.004)
H20: at (-1.705, 0.648, -1.795)
H21: at (-0.737, 1.999, 0.354)
H22: at (1.424, -0.777, 2.563)
H23: at (1.167, -1.173, 0.861)
H24: at (-0.826, -1.646, 3.116)
H25: at (0.155, -2.872, 2.306)
H26: at (-1.528, -1.253, 0.787)
H27: at (0.244, 1.123, 3.640)
H28: at (-1.360, 2.982, 3.640)
H29: at (-1.891, 2.593, 1.948)
H30: at (-2.070, 0.670, 4.370)
H31: at (-2.548, 0.294, 2.652)
H32: at (2.329, 0.390, -0.408)
H33: at (3.035, -0.428, -2.614)

Angles: C1–C2–C3 121°, C1–C2–C15 121°, C3–C2–C15 118°, C2–C3–C4 121°, C3–C4–C5 121°, C4–C5–C6 120°, C4–C5–C14 118°, C6–C5–C14 122°, C5–C6–C7 127°, C6–C7–C8 124°, C6–C7–C11 122°, C8–C7–C11 114°, C7–C8–C9 111°, C8–C9–O10 112°, C7–C11–C12 124°, C7–C11–C13 121°, C12–C11–C13 60°, C11–C12–C13 61°, C11–C13–C12 60°, C5–C14–C15 121°, C2–C15–C14 121°

## CCC/C=C\N[N+](=O)[O-]

C1: at (-1.318, -0.116, 1.469)
C2: at (-1.290, -1.422, 0.690)
C3: at (-0.056, -1.545, -0.211)
C4: at (-0.068, -0.571, -1.350)
C5: at (0.600, 0.583, -1.412)
N6: at (1.447, 1.029, -0.388)
N7: at (1.898, 2.327, -0.388)
O8: at (1.854, 2.946, -1.433)
O9: at (2.340, 2.722, 0.680)
H10: at (-1.299, 0.742, 0.797)
H11: at (-0.458, -0.045, 2.138)
H12: at (-2.215, -0.038, 2.081)
H13: at (-1.303, -2.265, 1.384)
H14: at (-2.188, -1.507, 0.076)
H15: at (-0.011, -2.555, -0.620)
H16: at (0.846, -1.425, 0.395)
H17: at (-0.690, -0.807, -2.203)
H18: at (0.567, 1.243, -2.262)
H19: at (1.339, 0.707, 0.560)

Angles: C1–C2–C3 113°, C2–C3–C4 113°, C3–C4–C5 126°, C4–C5–N6 123°, C5–N6–N7 120°, N6–N7–O8 118°, N6–N7–O9 115°, O8–N7–O9 127°

## C=CO[C@H](/C=C\C#CC)C1CCC1

C1: at (-2.329, 2.121, -0.045)
C2: at (-1.191, 2.816, -0.070)
O3: at (0.076, 2.361, 0.100)
C4: at (0.235, 0.960, 0.328)
C5: at (-0.149, 0.601, 1.730)
C6: at (-0.880, -0.465, 2.077)
C7: at (-1.462, -1.373, 1.143)
C8: at (-1.977, -2.145, 0.367)
C9: at (-2.592, -3.074, -0.575)
C10: at (1.691, 0.652, 0.073)
C11: at (2.106, -0.835, 0.023)
C12: at (3.049, -0.481, -1.149)
C13: at (2.226, 0.808, -1.367)
H14: at (-2.384, 1.061, 0.148)
H15: at (-3.249, 2.655, -0.218)
H16: at (-1.178, 3.880, -0.252)
H17: at (-0.380, 0.405, -0.387)
H18: at (0.244, 1.248, 2.506)
H19: at (-1.065, -0.664, 3.125)
H20: at (-1.840, -3.509, -1.233)
H21: at (-3.328, -2.563, -1.193)
H22: at (-3.092, -3.883, -0.047)
H23: at (2.311, 1.209, 0.778)
H24: at (2.538, -1.273, 0.919)
H25: at (1.272, -1.455, -0.307)
H26: at (4.052, -0.254, -0.794)
H27: at (3.117, -1.185, -1.975)
H28: at (1.425, 0.656, -2.091)
H29: at (2.756, 1.724, -1.612)

Angles: C1–C2–O3 128°, C2–O3–C4 117°, O3–C4–C5 111°, O3–C4–C10 106°, C5–C4–C10 111°, C4–C5–C6 125°, C5–C6–C7 124°, C6–C7–C8 179°, C7–C8–C9 180°, C4–C10–C11 117°, C4–C10–C13 118°, C11–C10–C13 89°, C10–C11–C12 88°, C11–C12–C13 88°, C10–C13–C12 88°

## CC#C[C@H]1C(=O)N[C@@H]1CC#N

C1: at (1.100, 3.531, -1.280)
C2: at (0.931, 2.122, -0.942)
C3: at (0.805, 0.956, -0.662)
C4: at (0.654, -0.435, -0.291)
C5: at (1.415, -0.905, 0.982)
O6: at (2.554, -0.897, 1.348)
N7: at (0.245, -1.339, 1.551)
C8: at (-0.628, -0.832, 0.496)
C9: at (-1.512, -1.885, -0.153)
C10: at (-2.495, -2.394, 0.803)
N11: at (-3.243, -2.768, 1.600)
H12: at (1.901, 3.970, -0.689)
H13: at (1.348, 3.647, -2.333)
H14: at (0.185, 4.086, -1.081)
H15: at (0.848, -1.102, -1.132)
H16: at (0.042, -1.617, 2.497)
H17: at (-1.213, 0.036, 0.799)
H18: at (-2.036, -1.458, -1.009)
H19: at (-0.901, -2.717, -0.503)

Angles: C1–C2–C3 179°, C2–C3–C4 179°, C3–C4–C5 117°, C3–C4–C8 117°, C5–C4–C8 85°, C4–C5–O6 136°, C4–C5–N7 91°, O6–C5–N7 133°, C5–N7–C8 96°, C4–C8–N7 88°, C4–C8–C9 116°, N7–C8–C9 115°, C8–C9–C10 111°, C9–C10–N11 177°